# Enthalpies of isomers (calculated, gas phase, 298.15 K, ±1.5 kJ/mol)

## C5H7NOSi

{"isomer": "Oc1ncccc1[SiH3]", "enthalpy_above_the_lowest_of_these_kj_per_mol": 0}
{"isomer": "Oc1cc([SiH3])ccn1", "enthalpy_above_the_lowest_of_these_kj_per_mol": 10}
{"isomer": "O=Cc1ccc([SiH3])[nH]1", "enthalpy_above_the_lowest_of_these_kj_per_mol": 43}
{"isomer": "N#C/C=C/C(=O)C[SiH3]", "enthalpy_above_the_lowest_of_these_kj_per_mol": 111}
{"isomer": "C#C[C@H]1NC(=O)[C@H]1[SiH3]", "enthalpy_above_the_lowest_of_these_kj_per_mol": 230}

## C15H24F3NS2

{"isomer": "C[C@H]1CC[C@H](S)[C@]2(C)CN[C@H](/C=C/C(F)F)CC[C@]2(F)S1", "enthalpy_above_the_lowest_of_these_kj_per_mol": 0}
{"isomer": "C[C@H]1CC[C@H](S)[C@]2(C)CN[C@H](/C=C/C(F)F)CC[C@@]2(F)S1", "enthalpy_above_the_lowest_of_these_kj_per_mol": 10}
{"isomer": "C[C@H]1CC[C@H](S)[C@@]2(C)CN[C@@H](/C=C\\C(F)F)CC[C@]2(F)S1", "enthalpy_above_the_lowest_of_these_kj_per_mol": 24}
{"isomer": "C[C@H]1CC[C@H](S)[C@]2(C)CN[C@H](/C=C\\C(F)F)CC[C@]2(F)S1", "enthalpy_above_the_lowest_of_these_kj_per_mol": 29}

## C8H9NO2S

{"isomer": "NCc1cc(S)cc(C(=O)O)c1", "enthalpy_above_the_lowest_of_these_kj_per_mol": 0}
{"isomer": "NC(=O)/C=C(\\O)Cc1cccs1", "enthalpy_above_the_lowest_of_these_kj_per_mol": 14}
{"isomer": "CSc1ccnc(OC(C)=O)c1", "enthalpy_above_the_lowest_of_these_kj_per_mol": 38}
{"isomer": "COC(=O)c1ccc(SC)nc1", "enthalpy_above_the_lowest_of_these_kj_per_mol": 42}
{"isomer": "COC(=O)c1ccc(SC)cn1", "enthalpy_above_the_lowest_of_these_kj_per_mol": 66}
{"isomer": "COC(=O)c1ccncc1SC", "enthalpy_above_the_lowest_of_these_kj_per_mol": 80}
{"isomer": "NCC(=O)/C=C(\\O)c1cccs1", "enthalpy_above_the_lowest_of_these_kj_per_mol": 82}
{"isomer": "CC(=O)NC(=S)Cc1ccco1", "enthalpy_above_the_lowest_of_these_kj_per_mol": 98}
{"isomer": "O=C(O)C[C@H]1N[C@H]1c1cccs1", "enthalpy_above_the_lowest_of_these_kj_per_mol": 117}
{"isomer": "C#CC[C@H]1C(=O)NC(=O)[C@@H]1SC", "enthalpy_above_the_lowest_of_these_kj_per_mol": 135}
{"isomer": "C=Cc1ccncc1S(C)(=O)=O", "enthalpy_above_the_lowest_of_these_kj_per_mol": 165}
{"isomer": "O=[N+]([O-])[C@H]1CCCc2ccsc21", "enthalpy_above_the_lowest_of_these_kj_per_mol": 294}